Conformers, computed (gas phase, atoms numbered as in the SMILES, hydrogens last, from a machine-learned potential, ±0.4 kJ/mol)

O=C(CCl)N(O)[C@]1(F)C[C@]2(F)C[C@H](NOCCO)N[C@H]2[C@@H]1S:

{"conformer": "1", "shape": "O1-C2-C3-Cl4 -117°; O1-C2-N5-O6 -157°; C2-N5-O6-H25 -122°; C2-N5-C7-F8 -180°; C12-C13-N14-O15 71°", "energy_above_the_lowest_kj_per_mol": 0.00}
{"conformer": "2", "shape": "O1-C2-C3-Cl4 -2°; O1-C2-N5-O6 -13°; C2-N5-O6-H25 6°; C2-N5-C7-F8 -47°; C12-C13-N14-O15 -71°; hydrogen bond O6-H···O1 1.81 Å", "energy_above_the_lowest_kj_per_mol": 3.70}

O=C(CCl)N(O)[C@]1(F)C[C@]2(F)C[C@H](NOCCO)N[C@@H]2[C@@H]1S:

{"conformer": "1", "shape": "O1-C2-C3-Cl4 -106°; O1-C2-N5-O6 175°; C2-N5-O6-H25 -76°; C2-N5-C7-F8 84°; C12-C13-N14-O15 -178°", "energy_above_the_lowest_kj_per_mol": 0.00}
{"conformer": "2", "shape": "O1-C2-C3-Cl4 7°; O1-C2-N5-O6 163°; C2-N5-O6-H25 126°; C2-N5-C7-F8 70°; C12-C13-N14-O15 -177°", "energy_above_the_lowest_kj_per_mol": 11.94}
{"conformer": "3", "shape": "O1-C2-C3-Cl4 104°; O1-C2-N5-O6 -172°; C2-N5-O6-H25 70°; C2-N5-C7-F8 -69°; C12-C13-N14-O15 -176°", "energy_above_the_lowest_kj_per_mol": 13.89}
{"conformer": "4", "shape": "O1-C2-C3-Cl4 -118°; O1-C2-N5-O6 -161°; C2-N5-O6-H25 -96°; C2-N5-C7-F8 -62°; C12-C13-N14-O15 -177°", "energy_above_the_lowest_kj_per_mol": 14.43}
{"conformer": "5", "shape": "O1-C2-C3-Cl4 -100°; O1-C2-N5-O6 -9°; C2-N5-O6-H25 5°; C2-N5-C7-F8 58°; C12-C13-N14-O15 -45°; hydrogen bond O6-H···O1 1.83 Å", "energy_above_the_lowest_kj_per_mol": 22.69}

O=C(CCl)N[C@H](O)NC(=O)c1cccc(O)c1:

{"conformer": "1", "shape": "O1-C2-C3-Cl4 179°; O1-C2-N5-C6 -3°; C2-N5-C6-O7 175°; N5-C6-O7-H22 -173°; N5-C6-N8-C9 173°; hydrogen bond O7-H···O10 1.90 Å; hydrogen bond N8-H···O1 2.13 Å", "energy_above_the_lowest_kj_per_mol": 0.00}
{"conformer": "2", "shape": "O1-C2-C3-Cl4 -173°; O1-C2-N5-C6 11°; C2-N5-C6-O7 -53°; N5-C6-O7-H22 52°; N5-C6-N8-C9 -65°; hydrogen bond O7-H···O1 1.91 Å", "energy_above_the_lowest_kj_per_mol": 2.92}
{"conformer": "3", "shape": "O1-C2-C3-Cl4 -179°; O1-C2-N5-C6 -3°; C2-N5-C6-O7 176°; N5-C6-O7-H22 -173°; N5-C6-N8-C9 173°; hydrogen bond O7-H···O10 1.90 Å; hydrogen bond N8-H···O1 2.15 Å", "energy_above_the_lowest_kj_per_mol": 2.98}
{"conformer": "4", "shape": "O1-C2-C3-Cl4 -180°; O1-C2-N5-C6 -3°; C2-N5-C6-O7 171°; N5-C6-O7-H22 -171°; N5-C6-N8-C9 175°; hydrogen bond O7-H···O10 1.92 Å; hydrogen bond N8-H···O1 2.08 Å", "energy_above_the_lowest_kj_per_mol": 3.12}
{"conformer": "5", "shape": "O1-C2-C3-Cl4 -178°; O1-C2-N5-C6 -8°; C2-N5-C6-O7 -155°; N5-C6-O7-H22 -176°; N5-C6-N8-C9 176°; hydrogen bond O7-H···O10 2.00 Å", "energy_above_the_lowest_kj_per_mol": 3.76}